# Enthalpies of homolysis, calculated (gas phase, 298.15 K, some bonds left out, machine-learned potential, ±0.02 eV)

## C[Si](C)(C)C1(CO)CCCO1

bond: radicals formed; enthalpy of homolysis (eV)
O-H: C[Si](C)(C)C1(C[O])CCCO1 + hydrogen atom, [H]; 4.578
C-H: [CH2][Si](C)(C)C1(CO)CCCO1 + hydrogen atom, [H]; 4.388
C-H: C[Si](C)(C)C1(CO)C[CH]CO1 + hydrogen atom, [H]; 4.277
C-H: C[Si](C)(C)C1(CO)[CH]CCO1 + hydrogen atom, [H]; 4.189
C-O: [CH2]C1([Si](C)(C)C)CCCO1 + hydroxyl radical, [OH]; 4.104
C-H: C[Si](C)(C)C1(CO)CC[CH]O1 + hydrogen atom, [H]; 4.078
C-Si: methyl radical, [CH3] + C[Si](C)C1(CO)CCCO1; 4.032
C-H: C[Si](C)(C)C1([CH]O)CCCO1 + hydrogen atom, [H]; 4.023
C-Si: C[Si](C)C + OC[C]1CCCO1; 3.541
C-C: C[Si](C)(C)[C]1CCCO1 + [CH2]O; 3.344

## CC(O)(C#N)C(F)F

C-F: CC(O)(C#N)[CH]F + fluorine atom, [F]; 5.232
O-H: CC([O])(C#N)C(F)F + hydrogen atom, [H]; 4.804
C-C: C[C](O)C(F)F + [C]#N; 4.747
C-H: [CH2]C(O)(C#N)C(F)F + hydrogen atom, [H]; 4.541
C-H: CC(O)(C#N)[C](F)F + hydrogen atom, [H]; 4.485
C-O: C[C](C#N)C(F)F + hydroxyl radical, [OH]; 3.736
C-C: methyl radical, [CH3] + N#C[C](O)C(F)F; 3.574
C-C: C[C](O)C#N + F[CH]F; 3.419

## formylacetylene, C#CC=O

C-H: [C]#CC=O + hydrogen atom, [H]; 5.753
C-C: [C]#C + formyl radical, [CH]=O; 4.931
C-H: C#C[C]=O + hydrogen atom, [H]; 3.828

## O=C1C(OC(F)(F)F)CCC1c1ccc(F)cc1

C-F: O=C1C(O[C](F)F)CCC1c1ccc(F)cc1 + fluorine atom, [F]; 5.532
C-F: O=C1C(OC(F)(F)F)CCC1c1cc[c]cc1 + fluorine atom, [F]; 5.489
C-H: O=C1C(OC(F)(F)F)CCC1c1c[c]c(F)cc1 + hydrogen atom, [H]; 5.002
C-H: O=C1C(OC(F)(F)F)CCC1c1[c]cc(F)cc1 + hydrogen atom, [H]; 4.861
C-H: O=C1C(OC(F)(F)F)[CH]CC1c1ccc(F)cc1 + hydrogen atom, [H]; 4.309
C-H: O=C1C(OC(F)(F)F)C[CH]C1c1ccc(F)cc1 + hydrogen atom, [H]; 4.283
C-O: [O]C1CCC(c2ccc(F)cc2)C1=O + F[C](F)F; 4.280
C-C: O=C1[CH]CCC1OC(F)(F)F + Fc1cc[c]cc1; 4.050
C-H: O=C1[C](OC(F)(F)F)CCC1c1ccc(F)cc1 + hydrogen atom, [H]; 3.821
C-O: O=C1[CH]CCC1c1ccc(F)cc1 + [O]C(F)(F)F; 3.761
C-H: O=C1[C](c2ccc(F)cc2)CCC1OC(F)(F)F + hydrogen atom, [H]; 3.389

## CN(C=CCC(=O)O)CCCO

C-H: CN(C=[C]CC(=O)O)CCCO + hydrogen atom, [H]; 4.834
C-O: CN(C=CC[C]=O)CCCO + hydroxyl radical, [OH]; 4.758
O-H: CN(C=CCC(=O)O)CCC[O] + hydrogen atom, [H]; 4.698
C-H: CN([C]=CCC(=O)O)CCCO + hydrogen atom, [H]; 4.616
C-C: [CH]=CN(C)CCCO + [CH2]C(=O)O; 4.362
C-H: CN(C=CCC(=O)O)C[CH]CO + hydrogen atom, [H]; 4.323
C-O: [CH2]CCN(C)C=CCC(=O)O + hydroxyl radical, [OH]; 4.246
C-N: C[N]CCCO + [CH]=CCC(=O)O; 4.203
C-H: CN([CH]CCO)C=CCC(=O)O + hydrogen atom, [H]; 4.183
C-H: CN(C=CCC(=O)O)CC[CH]O + hydrogen atom, [H]; 4.074
C-H: [CH2]N(C=CCC(=O)O)CCCO + hydrogen atom, [H]; 3.938
C-C: [CH2]CN(C)C=CCC(=O)O + [CH2]O; 3.925
C-C: [CH2]N(C)C=CCC(=O)O + [CH2]CO; 3.648
C-C: [CH2]C=CN(C)CCCO + O=[C]O; 3.428
C-H: CN(C=C[CH]C(=O)O)CCCO + hydrogen atom, [H]; 3.351
C-N: C[N]C=CCC(=O)O + [CH2]CCO; 3.055
C-N: methyl radical, [CH3] + O=C(O)CC=C[N]CCCO; 2.936

## OCC=CC1CCC1

C-H: OC[C]=CC1CCC1 + hydrogen atom, [H]; 4.762
C-H: OCC=[C]C1CCC1 + hydrogen atom, [H]; 4.702
O-H: [O]CC=CC1CCC1 + hydrogen atom, [H]; 4.579
C-C: [CH]=CCO + [CH]1CCC1; 4.446
C-H: OCC=CC1[CH]CC1 + hydrogen atom, [H]; 4.365
C-H: OCC=CC1C[CH]C1 + hydrogen atom, [H]; 4.350
C-C: [CH2]O + [CH]=CC1CCC1; 4.248
C-H: OCC=C[C]1CCC1 + hydrogen atom, [H]; 3.670
C-H: O[CH]C=CC1CCC1 + hydrogen atom, [H]; 3.462
C-O: hydroxyl radical, [OH] + [CH2]C=CC1CCC1; 3.425

## COc1ccnc(C(C)C)c1

C-H: COc1[c]cnc(C(C)C)c1 + hydrogen atom, [H]; 4.923
C-H: COc1[c]c(C(C)C)ncc1 + hydrogen atom, [H]; 4.887
C-H: COc1c[c]nc(C(C)C)c1 + hydrogen atom, [H]; 4.618
C-O: methoxy radical, C[O] + CC(C)c1c[c]ccn1; 4.460
C-H: [CH2]C(C)c1cc(OC)ccn1 + hydrogen atom, [H]; 4.437
C-H: [CH2]Oc1ccnc(C(C)C)c1 + hydrogen atom, [H]; 4.264
C-C: COc1c[c]ncc1 + isopropyl radical, C[CH]C; 4.237
C-H: COc1ccnc([C](C)C)c1 + hydrogen atom, [H]; 3.765
C-C: C[CH]c1cc(OC)ccn1 + methyl radical, [CH3]; 3.366
C-O: methyl radical, [CH3] + CC(C)c1cc([O])ccn1; 3.103